Distorted molecules: calculated positions (Å) and forces (kcal/mol/Å, ±0.2); atoms in the order of the SMILES, hydrogens last

**O=CC[C@H](C(=O)O)C(F)(F)F**

Energy above the relaxed shape: 12.2 kcal/mol

atom x y z Fx Fy Fz
O1 -0.775 -0.022 -2.426 1.5 0.7 -0.1
C2 -1.536 -0.364 -1.555 -1.8 -5.2 3.0
C3 -1.246 -0.200 -0.090 -4.9 -68.9 33.4
C4 0.131 0.400 0.137 -1.0 -4.7 1.8
C5 1.205 -0.567 -0.333 0.4 -1.7 -0.5
O6 1.075 -1.761 -0.345 1.0 0.8 0.1
O7 2.312 0.071 -0.726 0.0 0.3 0.1
C8 0.332 0.737 1.602 -0.6 -0.8 1.4
F9 0.190 -0.336 2.385 0.4 0.9 -0.2
F10 1.540 1.247 1.836 -0.1 0.2 -0.2
F11 -0.570 1.644 2.000 0.4 -0.3 -0.2
H12 -2.507 -0.822 -1.801 -0.2 0.6 0.2
H13 -1.337 -1.375 0.482 6.2 81.8 -40.5
H14 -2.024 0.431 0.345 -0.4 -3.8 2.1
H15 0.249 1.330 -0.415 -0.8 0.0 -0.4
H16 2.942 -0.607 -1.002 -0.1 0.0 0.0

**C=CCSCCC#N**

Energy above the relaxed shape: 138.2 kcal/mol

atom x y z Fx Fy Fz
C1 -1.617 1.288 1.054 338.5 -54.8 29.8
C2 -0.535 1.962 0.183 -110.2 -138.0 144.6
C3 0.782 1.347 0.232 33.9 75.7 20.2
S4 1.281 0.635 -1.281 37.8 2.9 -40.3
C5 0.298 -0.753 -1.535 -63.7 67.2 327.6
C6 0.642 -2.026 -0.515 -146.3 80.7 -119.8
C7 0.609 -1.774 0.784 -56.2 36.4 250.1
N8 0.368 -1.654 1.964 31.5 -7.2 -110.3
H9 -1.413 0.559 2.020 -7.7 44.0 -70.0
H10 -2.433 1.596 0.855 -248.5 86.3 -43.8
H11 -0.952 2.607 -0.479 -10.1 42.6 -51.0
H12 1.502 2.227 0.263 -6.9 -22.0 -4.1
H13 0.976 0.868 1.185 -4.3 -16.3 -6.5
H14 0.135 -1.148 -2.318 -28.2 -101.1 -254.7
H15 -0.978 -0.457 -1.156 83.6 -15.7 -21.5
H16 1.454 -2.452 -0.683 177.2 -72.3 -53.7
H17 -0.060 -2.788 -0.791 -20.5 -8.2 3.4

**O=C[C@H]1CCC=C1[N+](=O)[O-]**

Energy above the relaxed shape: 162.8 kcal/mol

atom x y z Fx Fy Fz
O1 2.623 -0.573 -0.814 -104.7 52.1 100.1
C2 1.850 -0.088 0.127 157.2 -17.0 9.9
C3 0.557 0.661 0.121 97.2 104.9 -128.4
C4 0.133 0.811 -1.362 84.1 -186.4 -30.7
C5 -0.854 -0.576 -1.623 5.1 100.2 105.3
C6 -1.233 -0.668 -0.025 -126.5 -123.0 -79.0
C7 -0.382 -0.090 0.746 -85.6 -5.9 80.9
N8 -0.510 0.118 2.175 -433.7 -258.6 -155.5
O9 0.264 0.482 2.758 440.2 230.2 254.7
O10 -1.525 -0.403 2.873 -0.2 12.3 -77.6
H11 2.332 0.017 1.340 -25.2 -22.1 -75.3
H12 0.694 1.756 0.384 5.5 -34.7 19.8
H13 -0.290 1.606 -1.690 -73.2 124.5 -27.8
H14 1.093 0.698 -2.088 -48.1 2.9 42.4
H15 -1.798 -0.310 -2.116 18.2 -15.4 -11.4
H16 -0.146 -1.302 -1.917 -3.5 -29.0 -15.7
H17 -2.392 -1.462 0.278 93.3 64.9 -11.8

**COc1ccc([C@H]2C=CCC[C@@H]2CC#N)cc1**

Energy above the relaxed shape: 56.7 kcal/mol

atom x y z Fx Fy Fz
C1 0.033 4.287 -3.268 -92.4 2.0 13.7
O2 -0.312 4.129 -1.895 32.7 -52.7 -2.7
C3 0.049 2.847 -1.394 -54.0 81.3 65.0
C4 -0.232 2.760 -0.005 38.1 -80.0 -49.9
C5 -0.008 1.499 0.608 -38.8 70.6 52.0
C6 0.378 0.427 -0.092 60.2 -58.6 -69.6
C7 0.684 -0.947 0.564 -98.2 40.2 -1.6
C8 1.382 -0.812 1.843 63.3 5.8 64.3
C9 1.165 -1.493 3.048 27.4 44.7 -101.5
C10 0.142 -2.514 3.091 -95.5 138.9 -89.9
C11 -0.465 -2.852 1.706 -7.0 27.0 -3.3
C12 -0.740 -1.612 0.809 44.5 -22.7 25.0
C13 -1.593 -1.914 -0.417 61.0 -54.4 3.9
C14 -0.741 -2.780 -1.364 -24.7 -12.6 13.2
N15 -0.124 -3.544 -1.997 -10.9 22.6 12.4
C16 0.697 0.571 -1.526 -25.1 -12.4 77.1
C17 0.464 1.787 -2.112 7.4 -27.0 26.7
H18 -0.241 5.304 -3.401 -0.1 20.9 -17.1
H19 1.012 4.132 -3.490 66.2 -13.0 -9.4
H20 -0.637 3.654 -3.900 14.2 8.4 7.5
H21 -0.546 3.569 0.535 -17.6 44.7 25.4
H22 -0.247 1.465 1.718 11.8 -7.2 -33.4
H23 1.164 -1.496 -0.180 29.1 -27.3 -20.9
H24 2.289 -0.089 1.772 -36.9 -28.1 9.2
H25 1.880 -1.363 3.821 5.4 5.6 16.9
H26 0.430 -3.298 3.499 66.0 -167.9 85.1
H27 -0.657 -2.150 3.716 -13.6 3.6 8.7
H28 0.208 -3.462 1.146 11.1 -18.9 -6.2
H29 -1.409 -3.355 1.834 -5.9 -12.8 3.9
H30 -1.293 -0.947 1.416 -15.9 24.5 13.4
H31 -2.522 -2.375 -0.090 1.4 -6.3 -10.7
H32 -1.743 -1.037 -0.929 -17.9 48.9 -27.3
H33 1.028 -0.292 -2.088 1.4 2.0 -0.3
H34 0.646 1.861 -3.094 13.3 10.1 -80.1

**CC(=O)CCC(=O)CCF**

Energy above the relaxed shape: 6.7 kcal/mol

atom x y z Fx Fy Fz
C1 2.530 -1.665 -1.530 -2.4 14.5 5.8
C2 1.785 -0.674 -0.645 -12.3 -65.2 18.4
O3 1.687 0.488 -0.849 3.9 47.1 -14.3
C4 1.046 -1.316 0.545 24.3 -0.1 12.6
C5 0.178 -0.316 1.263 -15.4 12.1 -8.0
C6 -0.972 0.195 0.342 38.4 7.8 50.4
O7 -1.401 -0.526 -0.498 -22.3 -18.0 -35.0
C8 -1.488 1.579 0.652 -35.8 -33.2 -51.0
C9 -2.724 1.891 -0.226 42.9 3.9 -5.5
F10 -3.173 3.144 0.100 -9.1 12.8 4.3
H11 1.816 -2.290 -2.047 -7.7 -4.7 0.7
H12 3.076 -1.123 -2.285 9.3 2.2 -2.1
H13 3.167 -2.311 -0.927 1.5 1.7 -2.0
H14 0.462 -2.153 0.190 -3.0 -5.6 -4.0
H15 1.804 -1.731 1.262 -11.5 6.0 -15.3
H16 -0.277 -0.759 2.156 -0.4 0.8 -3.4
H17 0.763 0.538 1.590 2.2 2.6 1.8
H18 -0.707 2.258 0.509 27.3 27.0 -11.0
H19 -1.721 1.615 1.664 -14.1 1.2 44.4
H20 -2.419 1.917 -1.290 -7.2 -4.9 13.1
H21 -3.508 1.179 -0.063 -8.7 -7.8 0.1

**CC(C)(C)C[C@](N)(C#N)S(C)(=O)=O**

Energy above the relaxed shape: 13.6 kcal/mol

atom x y z Fx Fy Fz
C1 0.022 -1.291 1.930 0.1 -0.2 0.2
C2 0.828 -0.144 1.329 0.2 -0.3 0.4
C3 0.639 1.113 2.180 -0.3 0.2 0.5
C4 2.313 -0.513 1.346 0.2 0.1 -0.8
C5 0.479 0.112 -0.152 1.4 0.7 0.2
C6 -0.992 0.221 -0.567 -0.3 -0.9 0.4
N7 -1.745 1.170 0.209 -1.0 0.8 0.0
C8 -1.668 -1.084 -0.570 -90.5 -185.8 -14.7
N9 -2.222 -2.224 -0.667 90.4 185.8 15.1
S10 -1.069 0.811 -2.335 -1.3 0.1 -2.1
C11 -0.404 -0.477 -3.343 0.7 0.8 -0.3
O12 -2.464 0.949 -2.638 1.1 0.1 0.4
O13 -0.206 1.956 -2.411 0.0 0.0 0.3
H14 -1.036 -1.044 1.998 -0.3 0.0 -0.1
H15 0.124 -2.205 1.344 0.0 0.1 0.0
H16 0.381 -1.497 2.939 0.1 0.1 0.1
H17 1.170 1.962 1.746 0.1 0.0 0.0
H18 1.046 0.942 3.178 -0.1 0.0 -0.4
H19 -0.412 1.370 2.285 0.2 0.0 0.0
H20 2.920 0.280 0.904 -0.1 -0.2 0.2
H21 2.497 -1.433 0.789 -0.1 0.1 0.1
H22 2.652 -0.665 2.370 0.0 0.1 0.2
H23 0.962 1.039 -0.469 -0.4 -0.4 0.0
H24 0.917 -0.693 -0.747 -0.1 -0.3 -0.2
H25 -2.665 1.301 -0.197 0.5 -0.3 0.2
H26 -1.268 2.064 0.201 0.2 0.0 0.0
H27 -0.984 -1.382 -3.191 -0.3 -0.5 0.2
H28 0.646 -0.618 -3.102 -0.4 0.0 -0.1
H29 -0.513 -0.120 -4.365 0.0 -0.1 0.4